Calculated positions (Å), relaxed molecules. Atoms in the order of the SMILES, hydrogens last

atom x y z
C1 2.109 3.842 1.170
C2 1.160 2.678 1.109
C3 0.100 2.666 0.199
C4 -0.757 1.579 0.117
C5 -0.587 0.463 0.941
C6 -1.528 -0.685 0.813
C7 -1.180 -2.065 1.275
C8 -1.289 -1.787 -0.207
P9 0.238 -1.803 -1.193
C10 0.120 -3.525 -1.828
C11 -0.361 -0.908 -2.682
C12 0.455 0.484 1.861
C13 1.316 1.574 1.941
H14 2.621 3.878 2.129
H15 1.585 4.785 1.026
H16 2.869 3.763 0.391
H17 -0.053 3.519 -0.450
H18 -1.573 1.592 -0.594
H19 -2.571 -0.413 0.918
H20 -0.183 -2.226 1.660
H21 -1.952 -2.657 1.742
H22 -2.179 -2.164 -0.702
H23 0.880 -3.680 -2.593
H24 0.310 -4.225 -1.016
H25 -0.861 -3.737 -2.258
H26 -1.312 -1.307 -3.040
H27 0.380 -0.994 -3.477
H28 -0.480 0.148 -2.444
H29 0.599 -0.356 2.527
H30 2.120 1.566 2.666

Bonds of each atom but hydrogen, with their lengths:
C1: C2 1.503, H14 1.088, H15 1.088, H16 1.091
C2: C1 1.503, C3 1.397, C13 1.391
C3: C2 1.397, C4 1.387, H17 1.083
C4: C3 1.387, C5 1.398, H18 1.082
C5: C4 1.398, C6 1.490, C12 1.390
C6: C5 1.490, C7 1.496, C8 1.521, H19 1.083
C7: C6 1.496, C8 1.512, H20 1.081, H21 1.079
C8: C6 1.521, C7 1.512, P9 1.818, H22 1.086
P9: C8 1.818, C10 1.839, C11 1.838
C10: P9 1.839, H23 1.089, H24 1.089, H25 1.092
C11: P9 1.838, H26 1.092, H27 1.090, H28 1.089
C12: C5 1.390, C13 1.391, H29 1.082
C13: C2 1.391, C12 1.391, H30 1.083

Aromatic bonds: C2:C3, C2:C13, C3:C4, C4:C5, C5:C12, C12:C13

SMILES: Cc1ccc([C@@H]2C[C@@H]2P(C)C)cc1


atom x y z
O1 0.035 -0.748 2.262
C2 1.091 0.188 2.278
C3 1.577 0.644 0.935
C4 1.222 0.214 -0.279
C5 0.265 -0.877 -0.610
C6 -0.206 -1.006 -2.031
C7 -1.168 -0.549 -0.969
C8 -1.628 0.868 -0.965
Cl9 -2.124 1.367 0.696
H10 -0.730 -0.308 1.880
H11 0.815 1.076 2.858
H12 1.914 -0.289 2.812
H13 2.312 1.441 0.985
H14 1.692 0.703 -1.126
H15 0.385 -1.791 -0.050
H16 -0.348 -1.989 -2.451
H17 0.150 -0.259 -2.728
H18 -1.913 -1.265 -0.648
H19 -2.502 1.024 -1.589
H20 -0.838 1.552 -1.259

Bonds of each atom but hydrogen, with their lengths:
O1: C2 1.411, H10 0.962
C2: O1 1.411, C3 1.499, H11 1.096, H12 1.091
C3: C2 1.499, C4 1.336, H13 1.085
C4: C3 1.336, C5 1.489, H14 1.085
C5: C4 1.489, C6 1.503, C7 1.513, H15 1.079
C6: C5 1.503, C7 1.504, H16 1.078, H17 1.082
C7: C5 1.513, C6 1.504, C8 1.490, H18 1.082
C8: C7 1.490, Cl9 1.804, H19 1.085, H20 1.086
Cl9: C8 1.804

Double bond: C3=C4

SMILES: OC/C=C\[C@@H]1C[C@@H]1CCl


atom x y z
C1 1.974 -1.263 1.232
S2 1.540 -1.066 -0.508
C3 -0.249 -0.931 -0.375
C4 -0.765 0.482 -0.129
N5 -2.177 0.497 -0.111
O6 -0.277 1.070 1.011
N7 -0.221 1.354 -1.335
O8 -0.603 1.037 -2.444
O9 0.525 2.284 -1.074
H10 3.060 -1.308 1.274
H11 1.566 -2.193 1.622
H12 1.621 -0.422 1.820
H13 -0.610 -1.546 0.448
H14 -0.675 -1.308 -1.303
H15 -2.571 0.189 -0.988
H16 -2.529 1.410 0.139
H17 0.392 1.712 0.723

Bonds of each atom but hydrogen, with their lengths:
C1: S2 1.804, H10 1.088, H11 1.088, H12 1.085
S2: C1 1.804, C3 1.799
C3: S2 1.799, C4 1.524, H13 1.089, H14 1.088
C4: C3 1.524, N5 1.412, O6 1.372, N7 1.585
N5: C4 1.412, H15 1.010, H16 1.010
O6: C4 1.372, H17 0.971
N7: C4 1.585, O8 1.215, O9 1.220
O8: N7 1.215
O9: N7 1.220

Double bond: N7=O8

SMILES: CSC[C@@](N)(O)[N+](=O)[O-]


atom x y z
C1 3.439 0.357 2.960
C2 2.790 0.428 1.947
C3 1.988 0.511 0.718
C4 1.459 -0.846 0.339
C5 0.166 -1.105 0.156
C6 -0.929 -0.082 0.291
N7 -1.789 0.045 -0.895
C8 -2.629 -1.120 -1.098
C9 -1.044 0.356 -2.103
C10 -0.393 1.266 0.664
C11 0.896 1.535 0.861
H12 4.010 0.295 3.852
H13 2.668 0.845 -0.076
H14 2.194 -1.633 0.231
H15 -0.133 -2.112 -0.111
H16 -1.602 -0.406 1.093
H17 -3.338 -0.911 -1.899
H18 -3.194 -1.328 -0.190
H19 -2.069 -2.024 -1.376
H20 -1.747 0.598 -2.899
H21 -0.411 -0.475 -2.444
H22 -0.407 1.223 -1.931
H23 -1.132 2.051 0.766
H24 1.209 2.532 1.144

Bonds of each atom but hydrogen, with their lengths:
C1: C2 1.205, H12 1.061
C2: C1 1.205, C3 1.470
C3: C2 1.470, C4 1.505, C11 1.504, H13 1.097
C4: C3 1.505, C5 1.331, H14 1.082
C5: C4 1.331, C6 1.505, H15 1.084
C6: C5 1.505, N7 1.470, C10 1.498, H16 1.096
N7: C6 1.470, C8 1.451, C9 1.453
C8: N7 1.451, H17 1.090, H18 1.089, H19 1.099
C9: N7 1.453, H20 1.089, H21 1.099, H22 1.090
C10: C6 1.498, C11 1.331, H23 1.083
C11: C3 1.504, C10 1.331, H24 1.083

Double bonds: C4=C5, C10=C11
Triple bond: C1#C2

SMILES: C#C[C@H]1C=C[C@H](N(C)C)C=C1


atom x y z
Cl1 -4.186 2.988 0.358
C2 -2.549 2.472 0.139
C3 -1.536 3.420 0.090
C4 -0.227 2.995 -0.095
C5 0.081 1.636 -0.202
C6 1.503 1.265 -0.401
N7 2.179 0.301 0.088
C8 1.559 -0.618 1.027
C9 1.193 -1.888 0.343
C10 1.250 -2.307 -0.945
C11 0.720 -3.641 -0.955
C12 0.385 -3.921 0.326
O13 0.666 -2.861 1.136
C14 -0.960 0.705 -0.170
C15 -2.275 1.118 -0.001
H16 -1.774 4.469 0.186
H17 0.568 3.727 -0.146
H18 2.058 1.944 -1.047
H19 2.298 -0.838 1.799
H20 0.676 -0.203 1.523
H21 1.633 -1.740 -1.774
H22 0.609 -4.298 -1.798
H23 -0.041 -4.779 0.811
H24 -0.750 -0.347 -0.306
H25 -3.081 0.401 0.019

Bonds of each atom but hydrogen, with their lengths:
Cl1: C2 1.730
C2: Cl1 1.730, C3 1.388, C15 1.389
C3: C2 1.388, C4 1.389, H16 1.080
C4: C3 1.389, C5 1.398, H17 1.082
C5: C4 1.398, C6 1.483, C14 1.397
C6: C5 1.483, N7 1.275, H18 1.089
N7: C6 1.275, C8 1.453
C8: N7 1.453, C9 1.488, H19 1.091, H20 1.094
C9: C8 1.488, C10 1.356, O13 1.361
C10: C9 1.356, C11 1.435, H21 1.075
C11: C10 1.435, C12 1.353, H22 1.075
C12: C11 1.353, O13 1.363, H23 1.074
O13: C9 1.361, C12 1.363
C14: C5 1.397, C15 1.389, H24 1.081
C15: C2 1.389, C14 1.389, H25 1.079

Double bond: C6=N7
Aromatic bonds: C2:C3, C2:C15, C3:C4, C4:C5, C5:C14, C9:C10, C9:O13, C10:C11, C11:C12, C12:O13, C14:C15

SMILES: Clc1ccc(/C=N\Cc2ccco2)cc1


atom x y z
C1 1.596 0.317 2.091
C2 0.833 -0.172 1.295
C3 -0.071 -0.790 0.382
C4 -0.495 -0.211 -0.719
C5 -0.925 0.340 -1.818
Cl6 -2.365 1.304 -1.868
H7 2.268 0.757 2.785
H8 -0.418 -1.788 0.621
H9 -0.423 0.243 -2.768

Bonds of each atom but hydrogen, with their lengths:
C1: C2 1.206, H7 1.062
C2: C1 1.206, C3 1.426
C3: C2 1.426, C4 1.314, H8 1.083
C4: C3 1.314, C5 1.302
C5: C4 1.302, Cl6 1.734, H9 1.079
Cl6: C5 1.734

Double bonds: C3=C4, C4=C5
Triple bond: C1#C2

SMILES: C#CC=C=CCl


atom x y z
O1 -0.947 -0.334 -1.415
C2 -0.651 0.602 -0.707
C3 -1.681 1.499 -0.079
Br4 -1.627 1.237 1.846
N5 0.679 0.990 -0.469
C6 1.504 0.089 -0.088
Si7 1.121 -1.732 0.306
H8 -2.673 1.226 -0.414
H9 -1.459 2.546 -0.252
H10 2.535 0.427 0.011
H11 2.102 -2.128 1.335
H12 1.339 -2.545 -0.901
H13 -0.245 -1.876 0.825

Bonds of each atom but hydrogen, with their lengths:
O1: C2 1.210
C2: O1 1.210, C3 1.503, N5 1.406
C3: C2 1.503, Br4 1.943, H8 1.082, H9 1.084
Br4: C3 1.943
N5: C2 1.406, C6 1.280
C6: N5 1.280, Si7 1.902, H10 1.089
Si7: C6 1.902, H11 1.476, H12 1.472, H13 1.468

Double bonds: O1=C2, N5=C6

SMILES: O=C(CBr)/N=C\[SiH3]


atom x y z
C1 -1.740 3.149 -0.969
C2 -1.755 2.335 0.090
C3 -1.160 0.980 0.105
O4 -1.215 0.308 1.118
C5 -0.490 0.446 -1.145
C6 0.023 -0.962 -0.918
C7 1.121 -0.988 0.128
O8 1.923 -0.086 0.221
C9 1.178 -2.213 1.017
N10 2.263 -2.258 1.971
H11 -2.189 4.130 -0.924
H12 -1.278 2.861 -1.902
H13 -2.215 2.631 1.023
H14 0.337 1.110 -1.401
H15 -1.201 0.479 -1.971
H16 -0.785 -1.629 -0.618
H17 0.450 -1.357 -1.842
H18 0.221 -2.266 1.541
H19 1.214 -3.092 0.367
H20 3.137 -2.087 1.492
H21 2.163 -1.489 2.621

Bonds of each atom but hydrogen, with their lengths:
C1: C2 1.336, H11 1.080, H12 1.080
C2: C1 1.336, C3 1.480, H13 1.082
C3: C2 1.480, O4 1.217, C5 1.515
O4: C3 1.217
C5: C3 1.515, C6 1.516, H14 1.091, H15 1.090
C6: C5 1.516, C7 1.517, H16 1.090, H17 1.092
C7: C6 1.517, O8 1.211, C9 1.515
O8: C7 1.211
C9: C7 1.515, N10 1.445, H18 1.092, H19 1.094
N10: C9 1.445, H20 1.011, H21 1.012

Double bonds: C1=C2, C3=O4, C7=O8

SMILES: C=CC(=O)CCC(=O)CN